Molecules relaxed and distorted, computed positions (Å). Atoms in the order of the SMILES, hydrogens last

N[C@@](O)(C[C@@H]1CO1)c1ccncc1:

Relaxed:
atom	x (Å)	y (Å)	z (Å)
N1	-0.551	-0.785	2.276
C2	0.150	-0.218	1.151
O3	1.197	0.625	1.612
C4	0.749	-1.368	0.327
C5	1.402	-0.895	-0.939
C6	2.737	-1.342	-1.327
O7	2.551	-0.039	-0.762
C8	-0.848	0.562	0.308
C9	-0.565	1.832	-0.175
C10	-1.501	2.466	-0.988
N11	-2.668	1.928	-1.344
C12	-2.932	0.707	-0.867
C13	-2.069	-0.009	-0.050
H14	0.122	-1.240	2.881
H15	-0.973	-0.039	2.815
H16	1.906	0.619	0.957
H17	-0.045	-2.072	0.081
H18	1.481	-1.880	0.956
H19	0.737	-0.546	-1.720
H20	3.262	-2.042	-0.690
H21	3.022	-1.337	-2.370
H22	0.360	2.324	0.082
H23	-1.298	3.457	-1.373
H24	-3.885	0.281	-1.156
H25	-2.344	-0.988	0.316

0.384 eV higher:
atom	x (Å)	y (Å)	z (Å)
N1	-0.551	-0.785	2.276
C2	0.150	-0.218	1.151
O3	1.197	0.625	1.612
C4	0.749	-1.368	0.327
C5	1.402	-0.895	-0.939
C6	2.737	-1.342	-1.327
O7	2.551	-0.039	-0.762
C8	-0.848	0.562	0.308
C9	-0.565	1.832	-0.175
C10	-1.501	2.466	-0.988
N11	-2.574	1.970	-1.315
C12	-2.932	0.707	-0.867
C13	-2.069	-0.009	-0.050
H14	0.122	-1.240	2.881
H15	-0.973	-0.039	2.815
H16	1.906	0.619	0.957
H17	-0.045	-2.072	0.081
H18	1.481	-1.880	0.956
H19	0.737	-0.546	-1.720
H20	3.262	-2.042	-0.690
H21	3.022	-1.337	-2.370
H22	0.360	2.324	0.082
H23	-1.298	3.457	-1.373
H24	-3.885	0.281	-1.156
H25	-2.344	-0.988	0.316

Cl/C=N\CBr:

Relaxed:
atom	x (Å)	y (Å)	z (Å)
Cl1	0.429	2.062	0.451
C2	1.020	0.443	0.747
N3	0.474	-0.626	0.380
C4	-0.768	-0.593	-0.339
Br5	-0.420	-0.466	-2.249
H6	1.949	0.445	1.299
H7	-1.294	-1.528	-0.200
H8	-1.391	0.262	-0.090

0.490 eV higher:
atom	x (Å)	y (Å)	z (Å)
Cl1	0.429	2.062	0.451
C2	1.020	0.443	0.747
N3	0.419	-0.732	0.343
C4	-0.768	-0.593	-0.339
Br5	-0.420	-0.466	-2.249
H6	1.949	0.445	1.299
H7	-1.294	-1.528	-0.200
H8	-1.391	0.262	-0.090

COC(=O)[C@@H]1C(=O)NC(=O)[C@@H]1S:

Relaxed:
atom	x (Å)	y (Å)	z (Å)
C1	-0.503	2.724	1.574
O2	-0.770	1.320	1.427
C3	-0.090	0.730	0.451
O4	0.683	1.289	-0.288
C5	-0.381	-0.752	0.372
C6	0.933	-1.467	0.693
O7	1.446	-1.588	1.774
N8	1.449	-1.916	-0.504
C9	0.640	-1.697	-1.610
O10	0.944	-1.916	-2.749
C11	-0.700	-1.201	-1.064
S12	-1.597	-0.083	-2.148
H13	0.547	2.879	1.804
H14	-0.753	3.248	0.655
H15	-1.131	3.052	2.392
H16	-1.145	-1.021	1.096
H17	2.368	-2.321	-0.579
H18	-1.336	-2.086	-1.010
H19	-0.607	0.807	-2.287

2.520 eV higher:
atom	x (Å)	y (Å)	z (Å)
C1	-0.503	2.724	1.574
O2	-0.770	1.320	1.427
C3	-0.090	0.730	0.451
O4	0.683	1.289	-0.288
C5	-0.381	-0.752	0.372
C6	0.933	-1.467	0.693
O7	1.600	-1.625	2.097
N8	1.449	-1.916	-0.504
C9	0.640	-1.697	-1.610
O10	0.944	-1.916	-2.749
C11	-0.700	-1.201	-1.064
S12	-1.597	-0.083	-2.148
H13	0.547	2.879	1.804
H14	-0.753	3.248	0.655
H15	-1.131	3.052	2.392
H16	-1.145	-1.021	1.096
H17	2.368	-2.321	-0.579
H18	-1.336	-2.086	-1.010
H19	-0.607	0.807	-2.287

C=C[C@@H](Br)CCc1cccs1:

1.434 eV higher:
atom	x (Å)	y (Å)	z (Å)
C1	-0.938	3.280	-0.235
C2	-1.550	2.275	0.199
C3	-1.005	0.930	0.481
Br4	-1.446	0.618	2.418
C5	-1.549	-0.183	-0.364
C6	-0.926	-1.494	0.029
C7	0.585	-1.522	-0.198
C8	1.533	-1.475	0.770
C9	2.885	-1.422	0.176
C10	2.899	-1.409	-1.102
S11	1.256	-1.431	-1.711
H12	0.206	3.213	-0.226
H13	-1.408	4.314	-0.447
H14	-2.652	2.373	0.182
H15	0.102	1.051	0.388
H16	-2.658	-0.239	-0.232
H17	-1.407	-0.028	-1.327
H18	-1.132	-1.860	1.019
H19	-1.353	-2.342	-0.685
H20	1.294	-1.449	1.770
H21	3.732	-1.435	0.843
H22	3.731	-1.332	-1.803

Relaxed:
atom	x (Å)	y (Å)	z (Å)
C1	-0.882	3.293	-0.219
C2	-1.620	2.247	0.150
C3	-1.031	0.933	0.517
Br4	-1.411	0.602	2.427
C5	-1.577	-0.214	-0.313
C6	-0.925	-1.568	-0.023
C7	0.561	-1.547	-0.204
C8	1.527	-1.500	0.764
C9	2.846	-1.423	0.234
C10	2.859	-1.409	-1.130
S11	1.272	-1.490	-1.772
H12	0.198	3.236	-0.232
H13	-1.336	4.227	-0.512
H14	-2.701	2.313	0.171
H15	0.056	0.967	0.470
H16	-2.657	-0.284	-0.167
H17	-1.405	0.055	-1.360
H18	-1.138	-1.860	1.004
H19	-1.377	-2.318	-0.673
H20	1.291	-1.512	1.818
H21	3.739	-1.384	0.837
H22	3.709	-1.365	-1.788